Heats of reaction, computed (isolated molecules, 298.15 K, machine-learned potential, ±5 kJ/mol)

reaction	type	heat of reaction (kJ/mol)	Gibbs energy of reaction (kJ/mol)	log10 K
Cc1cc(C)c(Br)c(OC2(CCO)CC(Br)SCS2)c1C + hydrogen peroxide, OO ⇌ Cc1cc(C)c(Br)c(OC2(CCO)CC(Br)SCS2=O)c1C + water, O	oxidation of the sulfur atom with hydrogen peroxide	-228.2	-217.2	38.1
Cc1cc(C)c(Br)c(OC2(CCO)CC(Br)SCS2)c1C + chlorine, ClCl ⇌ Cc1cc(CCl)c(C)c(OC2(CCO)CC(Br)SCS2)c1Br + hydrogen chloride, Cl	chlorination of a saturated carbon	-101.6	-93.2	16.3
Cc1cc(C)c(Br)c(OC2(CCO)CC(Br)SCS2)c1C + nitric acid, O[N+](=O)[O-] ⇌ Cc1c(C)c([N+](=O)[O-])c(C)c(Br)c1OC1(CCO)CC(Br)SCS1 + water, O	nitration of the aromatic ring with nitric acid	-95.3	-89.5	15.7
Cc1cc(C)c(Br)c(OC2(CCO)CC(Br)SCS2)c1C ⇌ Cc1cc(C)c(Br)c(OC2(CCO)C=CSCS2)c1C + hydrogen bromide, Br	loss of hydrogen bromide	57.3	10.8	-1.9